**Bond lengths and angles, calculated (gas phase, atoms numbered as in the SMILES, hydrogens last)**

COP(=O)(C[C@H](O)CC(C)(C)C)OC:

bond,length (Å)
C1-O2,1.434
O2-P3,1.588
P3=O4,1.471
P3-C5,1.785
C5-C6,1.536
C6-O7,1.413
C6-C8,1.519
C8-C9,1.539
C9-C10,1.529
C9-C11,1.529
C9-C12,1.527
P3-O13,1.573
O13-C14,1.435

angle,value (degrees)
C1-O2-P3,120.6
O2-P3-O4,112.7
O2-P3-C5,107.2
O2-P3-O13,102.5
O4-P3-C5,113.8
O4-P3-O13,116.8
C5-P3-O13,102.7
P3-C5-C6,110.6
C5-C6-O7,110.6
C5-C6-C8,109.9
O7-C6-C8,109.5
C6-C8-C9,117.6
C8-C9-C10,107.3
C8-C9-C11,111.5

COP(=O)(C[C@H](O)CCl)OC:

bond,length (Å)
C1-O2,1.435
O2-P3,1.583
P3=O4,1.471
P3-C5,1.787
C5-C6,1.531
C6-O7,1.410
C6-C8,1.516
C8-Cl9,1.782
P3-O10,1.572
O10-C11,1.436

angle,value (degrees)
C1-O2-P3,118.6
O2-P3-O4,113.6
O2-P3-C5,107.9
O2-P3-O10,102.3
O4-P3-C5,113.2
O4-P3-O10,116.2
C5-P3-O10,102.5
P3-C5-C6,110.9
C5-C6-O7,111.5
C5-C6-C8,111.9
O7-C6-C8,104.7
C6-C8-Cl9,111.3
P3-O10-C11,118.7